# Geometry (computed, isolated molecules, Å, at the energy minimum)

25
C8H14O2S
C 0.33 0.20 0.95
C 0.10 -0.89 -0.12
H 0.92 -1.55 -2.00
C -1.31 -0.81 -0.66
H 1.56 2.50 1.93
C -1.59 -0.46 -1.92
S -0.10 1.85 0.35
C -2.40 -1.14 0.31
C 2.53 -1.30 -0.69
H -0.82 -0.19 -2.63
H -3.38 -1.14 -0.17
H -2.44 -0.41 1.13
H -0.29 0.03 1.83
O 0.84 2.18 -0.75
H 0.19 -1.83 0.42
H -0.08 2.42 2.67
H 1.38 0.22 1.25
H 1.29 0.12 -1.63
C 1.18 -0.87 -1.19
H -2.24 -2.12 0.77
O 2.76 -1.67 0.44
H 3.34 -1.26 -1.44
H 0.36 3.78 1.61
C 0.50 2.72 1.80
H -2.62 -0.41 -2.26
SMILES: C=C(C)[C@@H](CC=O)C[S@@](C)=O

25
C8H14O2S
C -0.00 -0.60 -0.23
H -2.75 -0.21 0.62
H -1.78 -0.48 -1.51
H -1.88 1.31 0.72
H 0.83 -1.29 -0.11
H -0.82 -3.25 -0.53
H 1.76 3.29 -0.89
H -0.15 1.51 -0.81
H 2.87 2.08 -1.64
H 0.83 -1.49 2.15
H 3.38 3.00 -0.20
H -0.57 -0.84 3.18
O -2.74 -2.68 -0.72
H -0.41 -1.36 -2.20
C -1.97 0.32 1.17
C -0.67 -0.43 1.12
C 2.54 2.54 -0.71
C -0.97 -1.17 -1.28
O 2.91 0.17 0.39
H 1.05 0.56 -1.72
C -1.56 -2.47 -0.81
C -0.11 -0.95 2.21
C 0.59 0.71 -0.74
S 1.90 1.26 0.38
H -2.30 0.44 2.20
SMILES: C=C(C)[C@@H](CC=O)C[S@](C)=O

32
C10H20OSi
C 1.30 2.11 -0.29
H -1.25 3.39 1.60
H 1.91 2.57 -1.06
H 0.87 -1.92 -2.20
C -0.92 -0.63 0.29
H -2.60 1.21 1.45
C -0.71 0.87 0.49
H 1.22 -1.28 2.62
C -1.90 3.07 0.75
H -0.68 -3.79 -0.28
H -1.56 -0.99 1.11
C 1.74 -1.26 1.66
H -0.51 0.40 -2.33
H 0.84 -4.20 0.50
H 2.59 -1.95 1.73
H -0.18 1.02 1.44
H -0.51 -3.61 1.46
H 1.66 2.16 0.73
C 0.15 1.50 -0.59
H -2.67 1.41 -0.30
C -0.36 1.43 -2.00
Si 0.60 -1.74 0.26
H 1.89 -0.63 -1.55
H 0.35 1.90 -2.69
C 0.01 -3.50 0.51
C 1.51 -1.64 -1.36
O -2.40 3.90 0.03
C -2.06 1.59 0.58
H 2.37 -2.32 -1.36
H -1.31 1.95 -2.10
H -1.51 -0.81 -0.62
H 2.14 -0.25 1.52
SMILES: C=C(C)[C@@H](CC=O)C[Si](C)(C)C

33
C14H18O
H 3.00 -3.67 -1.25
H -2.21 0.10 1.22
C 1.26 -2.56 -0.79
C 2.55 -2.69 -1.13
H 1.89 1.30 1.01
H -2.88 2.45 1.50
C 0.38 -3.75 -0.57
H -0.93 0.03 -1.42
H 1.19 -1.12 1.46
H 0.95 -4.67 -0.66
C -0.11 0.53 1.08
H -0.43 -3.78 -1.30
H -0.48 -1.57 1.18
C 0.46 2.88 1.26
H -0.52 5.24 2.05
C 0.84 1.55 1.10
H -0.08 -3.73 0.42
H -1.44 5.12 0.56
C -1.29 4.67 1.54
C -1.45 0.88 1.22
H -2.22 4.76 2.09
C -0.88 3.23 1.40
C -1.83 2.21 1.38
O -0.83 -2.10 -3.63
C 0.65 -1.19 -0.62
C -0.27 -1.27 -2.94
C 0.31 -0.90 0.86
H -1.40 -1.66 -1.19
H 3.17 -1.83 -1.31
C -0.59 -1.00 -1.50
H 1.40 -0.45 -0.93
H 1.22 3.65 1.28
H 0.55 -0.66 -3.37
SMILES: C=C(C)[C@@H](CC=O)Cc1ccc(C)cc1

20
C7H11BrO
C -0.27 -1.06 0.54
C 0.28 0.70 -1.92
H 1.28 -0.06 1.62
H 1.31 2.34 -1.11
O -0.91 0.80 -2.07
C 1.03 1.33 -0.77
C -1.75 -1.15 0.34
H -2.27 -1.14 1.31
H 1.63 -1.91 0.23
H 0.21 -2.84 -0.50
H 1.96 0.79 -0.59
C 0.20 1.41 0.50
C 0.57 -1.98 0.06
Br 0.88 2.86 1.63
H 0.90 0.18 -2.66
H -2.12 -0.29 -0.23
H -0.81 1.71 0.26
H -2.03 -2.06 -0.19
C 0.25 0.12 1.31
H -0.35 0.26 2.22
SMILES: C=C(C)C[C@@H](Br)CC=O

28
C10H16O2
H 2.60 0.30 1.42
H -3.36 -3.43 0.77
O -1.75 1.73 -0.88
C -2.90 -2.83 -0.02
H 0.25 1.40 1.48
H 1.51 -0.61 -1.42
C -0.94 -1.24 -0.46
H 2.80 3.18 -0.49
C -0.53 0.81 0.99
O -1.51 -2.02 1.73
C 1.01 0.24 -0.95
H 3.80 1.43 0.78
C 3.07 0.67 0.50
C -1.40 1.79 0.27
H 0.70 -0.90 0.84
H -2.54 -3.48 -0.82
C -1.76 -2.03 0.55
H -0.45 -1.98 -1.10
H -1.12 0.39 1.81
H 1.31 2.86 -1.54
H -1.62 -0.69 -1.11
H -3.64 -2.16 -0.45
C 0.10 -0.31 0.15
C 2.05 1.21 -0.46
C 2.05 2.48 -0.85
H -1.75 2.64 0.90
H 3.60 -0.18 0.06
H 0.40 0.72 -1.72
SMILES: C=C(C)C[C@@H](CC=O)CC(C)=O